Conformers (calculated, gas phase, atoms numbered as in the SMILES, hydrogens last, from a machine-learned potential, ±0.4 kJ/mol):

CS[C@H]1CCC(=O)[C@H](SC)C1:

conformer: shape, energy above the lowest (kJ/mol)
- 1: C1-S2-C3-C4 169°; C6-C8-S9-C10 68°, 0.00
- 2: C1-S2-C3-C4 -62°; C6-C8-S9-C10 65°, 3.48
- 3: C1-S2-C3-C4 170°; C6-C8-S9-C10 65°, 8.40
- 4: C1-S2-C3-C4 70°; C6-C8-S9-C10 66°, 9.53
- 5: C1-S2-C3-C4 170°; C6-C8-S9-C10 -65°, 10.43

CS[C@H]1CCC(=O)[C@@H](SC)C1:

- 1: C1-S2-C3-C4 170°; C6-C8-S9-C10 -65°, 0.00
- 2: C1-S2-C3-C4 68°; C6-C8-S9-C10 -65°, 1.11
- 3: C1-S2-C3-C4 169°; C6-C8-S9-C10 65°, 1.31
- 4: C1-S2-C3-C4 -67°; C6-C8-S9-C10 -64°, 2.09
- 5: C1-S2-C3-C4 -65°; C6-C8-S9-C10 65°, 4.18

CN(c1nnn[nH]1)c1nn([C@](O)(/C=C/Cl)NC(=O)CNO)nc1F:

- 1: C1-N2-C3-N4 -2°; C1-N2-C8-N9 -179°; N9-N10-C11-O12 41°; N10-C11-O12-H29 76°; N10-C11-C13-C14 119°; hydrogen bond N7-H···N9 2.09 Å; hydrogen bond O12-H···O18 1.84 Å; hydrogen bond O21-H···N22 2.15 Å, 0.00
- 2: C1-N2-C3-N4 6°; C1-N2-C8-N9 -167°; N9-N10-C11-O12 -149°; N10-C11-O12-H29 68°; N10-C11-C13-C14 120°; hydrogen bond N7-H···N9 2.20 Å; hydrogen bond N7-H···O21 2.03 Å; hydrogen bond O12-H···O18 1.92 Å, 4.10
- 3: C1-N2-C3-N4 5°; C1-N2-C8-N9 177°; N9-N10-C11-O12 -148°; N10-C11-O12-H29 72°; N10-C11-C13-C14 -9°; hydrogen bond N7-H···N9 2.10 Å; hydrogen bond O12-H···O18 1.87 Å; hydrogen bond O21-H···N6 2.02 Å, 4.58
- 4: C1-N2-C3-N4 -4°; C1-N2-C8-N9 -179°; N9-N10-C11-O12 41°; N10-C11-O12-H29 71°; N10-C11-C13-C14 -12°; hydrogen bond N7-H···N9 2.09 Å; hydrogen bond O12-H···O18 1.89 Å, 12.69
- 5: C1-N2-C3-N4 -1°; C1-N2-C8-N9 177°; N9-N10-C11-O12 50°; N10-C11-O12-H29 169°; N10-C11-C13-C14 -112°; hydrogen bond N7-H···N9 2.10 Å; hydrogen bond O12-H···O18 1.90 Å; hydrogen bond N16-H···O21 1.98 Å, 29.26

CN(c1nnn[nH]1)c1nn([C@](O)(/C=C\Cl)NC(=O)CNO)nc1F:

- 1: C1-N2-C3-N4 -6°; C1-N2-C8-N9 -145°; N9-N10-C11-O12 -82°; N10-C11-O12-H29 77°; N10-C11-C13-C14 -61°; hydrogen bond N7-H···O18 2.07 Å; hydrogen bond O12-H···O18 1.84 Å, 0.00
- 2: C1-N2-C3-N4 -3°; C1-N2-C8-N9 -178°; N9-N10-C11-O12 45°; N10-C11-O12-H29 75°; N10-C11-C13-C14 -75°; hydrogen bond N7-H···N9 2.09 Å; hydrogen bond O12-H···O18 1.81 Å; hydrogen bond N16-H···O21 2.25 Å; hydrogen bond O21-H···N22 2.12 Å, 0.81
- 3: C1-N2-C3-N4 -2°; C1-N2-C8-N9 178°; N9-N10-C11-O12 65°; N10-C11-O12-H29 76°; N10-C11-C13-C14 -55°; hydrogen bond N7-H···N9 2.09 Å; hydrogen bond O12-H···O18 1.83 Å, 5.90
- 4: C1-N2-C3-N4 -2°; C1-N2-C8-N9 -177°; N9-N10-C11-O12 -82°; N10-C11-O12-H29 -79°; N10-C11-C13-C14 89°; hydrogen bond N7-H···N9 2.10 Å; hydrogen bond O21-H···N6 2.04 Å, 6.49
- 5: C1-N2-C3-N4 -3°; C1-N2-C8-N9 172°; N9-N10-C11-O12 -164°; N10-C11-O12-H29 67°; N10-C11-C13-C14 -83°; hydrogen bond N7-H···N9 2.10 Å; hydrogen bond O12-H···O18 1.92 Å, 15.98

C=C[C@]12CC[C@H](OC(F)(F)F)CCC[C@H]1[C@@H](N(C)C)[C@@H](C(N)=O)O2:

- 1: C1-C2-C3-C4 -99°; C5-C6-O7-C8 117°; C6-O7-C8-F9 60°; C15-C16-N17-C18 -54°; C16-C20-C21-N22 108°, 0.00
- 2: C1-C2-C3-C4 -98°; C5-C6-O7-C8 117°; C6-O7-C8-F9 -60°; C15-C16-N17-C18 74°; C16-C20-C21-N22 127°, 6.45
- 3: C1-C2-C3-C4 -113°; C5-C6-O7-C8 136°; C6-O7-C8-F9 175°; C15-C16-N17-C18 -57°; C16-C20-C21-N22 -108°, 12.82
- 4: C1-C2-C3-C4 85°; C5-C6-O7-C8 122°; C6-O7-C8-F9 -61°; C15-C16-N17-C18 -174°; C16-C20-C21-N22 116°, 16.12
- 5: C1-C2-C3-C4 111°; C5-C6-O7-C8 68°; C6-O7-C8-F9 156°; C15-C16-N17-C18 -56°; C16-C20-C21-N22 -107°, 21.97

C=C[C@]12CC[C@H](OC(F)(F)F)CCC[C@@H]1[C@@H](N(C)C)[C@H](C(N)=O)O2:

- 1: C1-C2-C3-C4 -116°; C5-C6-O7-C8 114°; C6-O7-C8-F9 61°; C15-C16-N17-C18 75°; C16-C20-C21-N22 -145°, 0.00
- 2: C1-C2-C3-C4 -137°; C5-C6-O7-C8 98°; C6-O7-C8-F9 -176°; C15-C16-N17-C18 79°; C16-C20-C21-N22 -109°, 2.22
- 3: C1-C2-C3-C4 -8°; C5-C6-O7-C8 97°; C6-O7-C8-F9 -176°; C15-C16-N17-C18 75°; C16-C20-C21-N22 -128°, 2.41
- 4: C1-C2-C3-C4 0°; C5-C6-O7-C8 109°; C6-O7-C8-F9 61°; C15-C16-N17-C18 -176°; C16-C20-C21-N22 -145°, 3.77
- 5: C1-C2-C3-C4 -109°; C5-C6-O7-C8 166°; C6-O7-C8-F9 -163°; C15-C16-N17-C18 -97°; C16-C20-C21-N22 -163°, 10.01